# Conformers (computed, gas phase, atoms numbered as in the SMILES, hydrogens last, machine-learned potential, ±0.1 kcal/mol)

## C#C[C@@H]1CCC[C@@H]1C(C)C

conformer,shape,relative energy (kcal/mol)
1,C6-C7-C8-C9 60°,0.00
2,C6-C7-C8-C9 -60°,2.22
3,C6-C7-C8-C9 -175°,3.48
4,C6-C7-C8-C9 83°,3.59

## C#C[C@@H]1CCC[C@H]1C(C)C

conformer,shape,relative energy (kcal/mol)
1,C6-C7-C8-C9 180°,0.00
2,C6-C7-C8-C9 -65°,0.53
3,C6-C7-C8-C9 -175°,1.30

## C#C[C@@H]1CCC[C@H]1CO

conformer,shape,relative energy (kcal/mol)
1,C6-C7-C8-O9 59°; C7-C8-O9-H21 179°,0.00
2,C6-C7-C8-O9 61°; C7-C8-O9-H21 82°,0.25
3,C6-C7-C8-O9 59°; C7-C8-O9-H21 -69°,0.46
4,C6-C7-C8-O9 -63°; C7-C8-O9-H21 -177°,0.58
5,C6-C7-C8-O9 175°; C7-C8-O9-H21 48°,1.10

## C#C[C@@H]1CCC[C@@H]1Cc1ccccc1

conformer,shape,relative energy (kcal/mol)
1,C6-C7-C8-C9 178°; C7-C8-C9-C10 98°,0.00
2,C6-C7-C8-C9 62°; C7-C8-C9-C10 -101°,0.78
3,C6-C7-C8-C9 -49°; C7-C8-C9-C10 90°,2.38

## C#C[C@@H]1CCC[C@@H]1N(C)C

conformer,shape,relative energy (kcal/mol)
1,C6-C7-N8-C9 62°,0.00
2,C6-C7-N8-C9 170°,2.65
3,C6-C7-N8-C9 -41°,3.14

## C#C[C@@H]1CCC[C@@H]1OC(C)=O

conformer,shape,relative energy (kcal/mol)
1,C6-C7-O8-C9 169°; C7-O8-C9-C10 178°,0.00
2,C6-C7-O8-C9 85°; C7-O8-C9-C10 179°,0.02
3,C6-C7-O8-C9 78°; C7-O8-C9-C10 180°,0.87
4,C6-C7-O8-C9 -45°; C7-O8-C9-C10 -175°,5.08
5,C6-C7-O8-C9 151°; C7-O8-C9-C10 -10°,6.22